# Proton affinity by substituent, computed (isolated molecules, 298.15 K, ±0.5 kcal/mol)

substituent,molecule,product,proton affinity (kcal/mol)
nitro,O=C(NC[N+](=O)[O-])c1cccc(F)c1,O=[N+]([O-])CNC(=[OH+])c1cccc(F)c1,202.7
cyano,N#CCNC(=O)c1cccc(F)c1,N#CCNC(=[OH+])c1cccc(F)c1,203.4
fluoro,O=C(NCF)c1cccc(F)c1,[OH+]=C(NCF)c1cccc(F)c1,205.4
trifluoromethyl,O=C(NCC(F)(F)F)c1cccc(F)c1,[OH+]=C(NCC(F)(F)F)c1cccc(F)c1,206.3
chloro,O=C(NCCl)c1cccc(F)c1,[OH+]=C(NCCl)c1cccc(F)c1,206.6
bromo,O=C(NCBr)c1cccc(F)c1,[OH+]=C(NCBr)c1cccc(F)c1,206.9
mercapto,O=C(NCS)c1cccc(F)c1,[OH+]=C(NCS)c1cccc(F)c1,209.8
hydroxy,O=C(NCO)c1cccc(F)c1,OCNC(=[OH+])c1cccc(F)c1,210.7
methylsulfonyl,CS(=O)(=O)CNC(=O)c1cccc(F)c1,CS(=O)(=O)CNC(=[OH+])c1cccc(F)c1,210.9
methoxy,COCNC(=O)c1cccc(F)c1,COCNC(=[OH+])c1cccc(F)c1,211.4
formyl,O=CCNC(=O)c1cccc(F)c1,O=CCNC(=[OH+])c1cccc(F)c1,211.9
ethynyl,C#CCNC(=O)c1cccc(F)c1,C#CCNC(=[OH+])c1cccc(F)c1,212.0
carboxy,O=C(O)CNC(=O)c1cccc(F)c1,O=C(O)CNC(=[OH+])c1cccc(F)c1,213.4
H,CNC(=O)c1cccc(F)c1,CNC(=[OH+])c1cccc(F)c1,213.9
methoxycarbonyl,COC(=O)CNC(=O)c1cccc(F)c1,COC(=O)CNC(=[OH+])c1cccc(F)c1,215.0
vinyl,C=CCNC(=O)c1cccc(F)c1,C=CCNC(=[OH+])c1cccc(F)c1,215.1
acetyl,CC(=O)CNC(=O)c1cccc(F)c1,CC(=O)CNC(=[OH+])c1cccc(F)c1,215.1
amino,NCNC(=O)c1cccc(F)c1,NCNC(=[OH+])c1cccc(F)c1,215.1
methylthio,CSCNC(=O)c1cccc(F)c1,CSCNC(=[OH+])c1cccc(F)c1,215.2
methyl,CCNC(=O)c1cccc(F)c1,CCNC(=[OH+])c1cccc(F)c1,215.4
dimethylamino,CN(C)CNC(=O)c1cccc(F)c1,CN(C)CNC(=[OH+])c1cccc(F)c1,215.4
ethyl,CCCNC(=O)c1cccc(F)c1,CCCNC(=[OH+])c1cccc(F)c1,215.9
isopropyl,CC(C)CNC(=O)c1cccc(F)c1,CC(C)CNC(=[OH+])c1cccc(F)c1,216.5
tert-butyl,CC(C)(C)CNC(=O)c1cccc(F)c1,CC(C)(C)CNC(=[OH+])c1cccc(F)c1,217.1
cyclopropyl,O=C(NCC1CC1)c1cccc(F)c1,[OH+]=C(NCC1CC1)c1cccc(F)c1,217.4
acetoxy,CC(=O)OCNC(=O)c1cccc(F)c1,CC(=O)OCNC(=[OH+])c1cccc(F)c1,217.5
phenyl,O=C(NCc1ccccc1)c1cccc(F)c1,[OH+]=C(NCc1ccccc1)c1cccc(F)c1,217.8
benzyl,O=C(NCCc1ccccc1)c1cccc(F)c1,[OH+]=C(NCCc1ccccc1)c1cccc(F)c1,218.1
carbamoyl,NC(=O)CNC(=O)c1cccc(F)c1,NC(=O)CNC(=[OH+])c1cccc(F)c1,220.5
hydroxymethyl,O=C(NCCO)c1cccc(F)c1,OCCNC(=[OH+])c1cccc(F)c1,221.6
acetamido,CC(=O)NCNC(=O)c1cccc(F)c1,CC(=O)NCNC(=[OH+])c1cccc(F)c1,224.0